**Bonds broken and formed (computed, gas phase, 298.15 K, bond dissociation enthalpies in kcal/mol, machine-learned potential, ±0.5 kcal/mol)**

O=C1CC1CCO + OO → OCO + O=C1CC1CO: ΔH -54.6 kcal/mol
  broken: C-C in O=C1CC1CCO 85.0, O-O in OO 50.1
  formed: C-O in OCO 98.7, C-O in O=C1CC1CO 91.0